Computed geometry (gas phase, Å, at the energy minimum)

49
C17H30BrN
H -1.86 -1.48 2.98
H -0.31 0.25 2.81
H 1.33 2.45 0.40
H 0.12 -2.93 0.24
H 2.65 1.48 -4.28
H 2.75 -0.86 -0.60
H -0.92 1.33 1.53
H -2.53 -1.08 -0.74
C 0.04 -0.46 0.79
Br 0.29 -2.69 3.11
H -2.59 -3.75 -0.21
H -0.67 0.66 -0.91
H 2.69 0.33 0.69
H 0.61 1.01 -3.01
C 2.50 3.05 -2.80
C -1.39 -2.12 2.24
H -4.22 -0.40 2.87
H 3.62 0.65 -0.76
H -4.03 1.26 2.34
H 1.56 3.42 -3.23
C -2.20 -3.36 1.89
C -1.74 -3.71 0.46
C 1.47 0.83 -1.04
C -2.41 -0.88 0.32
C -0.11 0.65 1.81
C 1.58 0.72 -2.58
C 2.67 1.58 -3.20
H 0.38 2.68 -1.06
C 1.35 2.32 -0.69
H -3.26 -3.09 1.90
N -0.82 -2.64 0.02
C -3.39 -0.18 0.90
H -2.62 0.36 2.86
H 0.80 1.23 1.89
C 2.45 3.19 -1.29
H 3.42 2.91 -0.87
C 2.70 0.21 -0.39
H -1.23 -4.67 0.41
H 3.66 1.23 -2.87
H 1.73 -0.33 -2.84
H 0.94 -1.04 1.04
H -2.06 -4.16 2.61
C 0.19 0.05 -0.66
H 0.14 -0.83 -1.30
H 3.31 3.65 -3.22
H -4.20 0.11 0.25
C -3.56 0.28 2.32
C -1.12 -1.47 0.86
H 2.28 4.23 -1.01

Structure: C/C=C\[C@]1([C@H](C)CC2(C)CCCCC2)NCC[C@H]1Br